## Computed bond strengths (gas phase, 298.15 K, some bonds left out, ±0.5 kcal/mol)

### COCOC1(Cl)CCCC([N+](=O)[O-])N1

bond: radicals formed | bond dissociation enthalpy (kcal/mol)
C-O: [CH3] + [O]COC1(Cl)CCCC([N+](=O)[O-])N1 | 84.7
C-O: C[O] + [CH2]OC1(Cl)CCCC([N+](=O)[O-])N1 | 91.3
C-O: [CH2]OC + [O]C1(Cl)CCCC([N+](=O)[O-])N1 | 91.9
C-O: COC[O] + O=[N+]([O-])C1CCC[C](Cl)N1 | 85.5
C-Cl: COCO[C]1CCCC([N+](=O)[O-])N1 + [Cl] | 83.0
C-H: [CH2]OCOC1(Cl)CCCC([N+](=O)[O-])N1 + [H] | 98.8
C-H: CO[CH]OC1(Cl)CCCC([N+](=O)[O-])N1 + [H] | 99.9
C-H: COCOC1(Cl)C[CH]CC([N+](=O)[O-])N1 + [H] | 99.9
C-H: COCOC1(Cl)CC[CH]C([N+](=O)[O-])N1 + [H] | 101.2
N-H: COCOC1(Cl)CCCC([N+](=O)[O-])[N]1 + [H] | 102.1

### FC(F)c1cnn[nH]1

C-F: [F] + F[CH]c1cnn[nH]1 | 107.5
C-C: F[CH]F + [c]1cnn[nH]1 | 112.1
C-H: F[C](F)c1cnn[nH]1 + [H] | 96.1
C-H: FC(F)c1[c]nn[nH]1 + [H] | 120.1
N-H: FC(F)C1=CN=N[N]1 + [H] | 107.9

### C=CC(N=C=O)OC

C-C: [CH]=C + CO[CH]N=C=O | 93.7
C-N: C=C[CH]OC + [N]=C=O | 76.4
C-O: C=C[CH]N=C=O + C[O] | 69.9
C-O: C=CC([O])N=C=O + [CH3] | 84.7
C-H: [CH]=CC(N=C=O)OC + [H] | 111.6
C-H: C=[C]C(N=C=O)OC + [H] | 110.7
C-H: C=C[C](N=C=O)OC + [H] | 79.2
C-H: [CH2]OC(C=C)N=C=O + [H] | 97.9

### CC(=O)c1ccncc1N

C-C: [CH3] + Nc1cnccc1[C]=O | 86.0
C-C: C[C]=O + Nc1[c]ccnc1 | 100.6
C-N: CC(=O)c1[c]cncc1 + [NH2] | 107.6
C-H: [CH2]C(=O)c1ccncc1N + [H] | 96.9
C-H: CC(=O)c1[c]cncc1N + [H] | 111.6
C-H: CC(=O)c1c[c]ncc1N + [H] | 109.5
C-H: CC(=O)c1ccn[c]c1N + [H] | 105.9
N-H: CC(=O)c1ccncc1[NH] + [H] | 95.8

### C#Cc1cccc(CCC)c1

C-C: [C]#C + CCCc1c[c]ccc1 | 139.7
C-C: C#Cc1c[c]ccc1 + [CH2]CC | 103.1
C-C: C#Cc1cccc([CH2])c1 + [CH2]C | 77.1
C-C: C#Cc1cccc(C[CH2])c1 + [CH3] | 90.0
C-H: [C]#Cc1cccc(CCC)c1 + [H] | 130.4
C-H: C#Cc1[c]ccc(CCC)c1 + [H] | 114.2
C-H: C#Cc1c[c]cc(CCC)c1 + [H] | 112.7
C-H: C#Cc1cc[c]c(CCC)c1 + [H] | 112.8
C-H: C#Cc1cccc([CH]CC)c1 + [H] | 88.3
C-H: C#Cc1cccc(C[CH]C)c1 + [H] | 99.1
C-H: C#Cc1cccc(CC[CH2])c1 + [H] | 101.5
C-H: C#Cc1[c]c(CCC)ccc1 + [H] | 113.8

### N#CCC=O

C-C: [C]#N + [CH2]C=O | 110.3
C-C: [CH2]C#N + [CH]=O | 73.4
C-H: N#C[CH]C=O + [H] | 88.3
C-H: N#CC[C]=O + [H] | 90.8